Computed conformers (isolated molecules, atoms numbered as in the SMILES, hydrogens last, machine-learned potential, ±0.4 kJ/mol)

N[C@@H]1C[C@@H](Br)C(=O)O1

| conformer | shape | energy above the lowest (kJ/mol) |
| --- | --- | --- |
| 1 | H9-N1-C2-C3 59° | 0.0 |
| 2 | H9-N1-C2-C3 54° | 10.1 |
| 3 | H9-N1-C2-C3 174° | 15.7 |
| 4 | H9-N1-C2-C3 -130° | 16.9 |

N[C@@H]1C[C@H](Br)C(=O)O1

| conformer | shape | energy above the lowest (kJ/mol) |
| --- | --- | --- |
| 1 | H9-N1-C2-C3 54° | 0.0 |
| 2 | H9-N1-C2-C3 -180° | 2.7 |
| 3 | H9-N1-C2-C3 -179° | 19.4 |
| 4 | H9-N1-C2-C3 6° | 19.7 |

N[C@@H]1C[C@@H](Br)OC1=O

| conformer | shape | energy above the lowest (kJ/mol) |
| --- | --- | --- |
| 1 | H9-N1-C2-C3 179° | 0.0 |
| 2 | H9-N1-C2-C3 169° | 11.7 |
| 3 | H9-N1-C2-C3 -62° | 11.7 |
| 4 | H9-N1-C2-C3 57° | 15.0 |
| 5 | H9-N1-C2-C3 -66° | 27.2 |

N[C@@H]1C[C@@H](C(=O)O)C(=O)O1

| conformer | shape | energy above the lowest (kJ/mol) |
| --- | --- | --- |
| 1 | H11-N1-C2-C3 175°; C3-C4-C5-O6 -26°; C4-C5-O7-H17 -12°; hydrogen bond O7-H···O9 1.83 Å | 0.0 |
| 2 | H11-N1-C2-C3 -178°; C3-C4-C5-O6 24°; C4-C5-O7-H17 -176° | 1.1 |
| 3 | H11-N1-C2-C3 -178°; C3-C4-C5-O6 -124°; C4-C5-O7-H17 179° | 5.6 |
| 4 | H11-N1-C2-C3 179°; C3-C4-C5-O6 -28°; C4-C5-O7-H17 -12°; hydrogen bond O7-H···O9 1.84 Å | 5.7 |
| 5 | H11-N1-C2-C3 174°; C3-C4-C5-O6 29°; C4-C5-O7-H17 -176° | 5.7 |